# Geometry (calculated, gas phase, Å, at the energy minimum)

24
C7H13NO3
C 2.3696 1.9858 0.0064
H -4.2476 -0.1625 -0.5408
C -1.1956 0.1370 -1.3932
H 2.7788 2.6084 -0.7836
C 0.3324 1.3207 0.9384
H 2.6719 0.9475 -0.1601
H -1.2073 1.2188 -1.2716
H 0.0730 -1.5572 -1.0153
O -3.5134 0.2965 -0.9676
H 0.7859 1.4415 1.9249
H -0.7012 1.6674 0.9891
H 0.9193 -0.0788 -1.4629
N 0.6091 -0.9651 1.5237
O -2.4430 -1.4625 -0.0889
C -2.4135 -0.4470 -0.7348
C 0.0955 -0.4810 -0.8703
O 0.9658 2.1334 -0.0302
H 2.7705 2.3098 0.9705
H -1.2992 -0.0493 -2.4639
C 0.5736 -2.3975 1.2563
H -0.3798 -2.6977 0.8204
H 1.3786 -2.6918 0.5797
C 0.3632 -0.1494 0.5796
H 0.7134 -2.9270 2.1941

Structure: C/N=C(\CCC(=O)O)COC